Computed geometry (isolated molecules, Å, at the energy minimum)

16
C4H8N2OS
N 0.0140 0.1739 0.7864
O 0.1818 2.4339 0.6829
H -0.5386 1.3016 3.3358
H -1.5138 -1.8861 -2.6292
C 0.2083 1.4205 1.3463
N -0.4227 -1.1842 -1.0139
C 0.4241 1.4063 2.8359
H 0.0452 -0.6515 1.3605
H 1.0602 0.5779 3.1424
H -0.7605 -0.3087 -2.9248
C -0.6319 -1.2812 -2.4389
H -0.2207 0.9032 -1.1425
C -0.2267 -0.0162 -0.5601
S 0.7867 -2.0357 -3.2826
H 0.7214 -3.2012 -2.6303
H 0.8731 2.3476 3.1323

Structure: CC(=O)N/C=N/CS

18
C4H10N2OSi
C -1.1597 -0.2056 0.9137
O -2.6663 -0.7463 -1.3586
H 0.1299 0.4635 -0.5707
N -0.5045 0.0644 1.9691
C 0.7777 0.7387 1.8563
H 0.9489 1.2938 2.7790
H 3.4638 0.1549 1.6044
Si 2.1582 -0.5320 1.6794
H -1.3046 1.1636 -3.0581
H -1.3885 -0.5213 -3.5749
H 0.0951 0.1101 -2.8211
C -0.9926 0.1476 -2.8181
H 0.8257 1.4754 1.0434
H -2.1166 -0.7051 0.9776
H 2.1435 -1.4543 2.8261
C -1.5773 -0.2334 -1.4831
N -0.7821 0.0825 -0.3957
H 1.9493 -1.2964 0.4313

Structure: CC(=O)N/C=N\C[SiH3]